**Computed enthalpies of homolysis (gas phase, 298.15 K, machine-learned potential, ±0.02 eV)**

C#CN1CCC(C=C)CC1

bond: radicals formed | enthalpy of homolysis (eV)
- C-N: [C]#C + C=CC1CC[N]CC1 | 4.998
- C-H: [C]#CN1CCC(C=C)CC1 + hydrogen atom, [H] | 4.899
- C-H: [CH]=CC1CCN(C#C)CC1 + hydrogen atom, [H] | 4.817
- C-H: C#CN1CCC([C]=C)CC1 + hydrogen atom, [H] | 4.688
- C-H: C#CN1C[CH]C(C=C)CC1 + hydrogen atom, [H] | 4.373
- C-C: C#CN1CC[CH]CC1 + vinyl radical, [CH]=C | 4.345
- C-H: C#CN1[CH]CC(C=C)CC1 + hydrogen atom, [H] | 4.050
- C-H: C#CN1CC[C](C=C)CC1 + hydrogen atom, [H] | 3.648

C#CN1CCC(CN)CC1

- C-N: [C]#C + NCC1CC[N]CC1 | 5.007
- C-H: [C]#CN1CCC(CN)CC1 + hydrogen atom, [H] | 4.882
- C-H: C#CN1C[CH]C(CN)CC1 + hydrogen atom, [H] | 4.363
- N-H: C#CN1CCC(C[NH])CC1 + hydrogen atom, [H] | 4.304
- C-H: C#CN1CC[C](CN)CC1 + hydrogen atom, [H] | 4.245
- C-H: C#CN1[CH]CC(CN)CC1 + hydrogen atom, [H] | 4.043
- C-H: C#CN1CCC([CH]N)CC1 + hydrogen atom, [H] | 4.000
- C-N: C#CN1CCC([CH2])CC1 + amino radical, [NH2] | 3.721
- C-C: C#CN1CC[CH]CC1 + [CH2]N | 3.560

C#CN1CCC(Cc2ccccc2)CC1

- C-N: [C]#C + c1ccc(CC2CC[N]CC2)cc1 | 5.005
- C-H: C#CN1CCC(Cc2cc[c]cc2)CC1 + hydrogen atom, [H] | 4.896
- C-H: [C]#CN1CCC(Cc2ccccc2)CC1 + hydrogen atom, [H] | 4.890
- C-H: C#CN1CCC(Cc2c[c]ccc2)CC1 + hydrogen atom, [H] | 4.877
- C-H: C#CN1CCC(Cc2[c]cccc2)CC1 + hydrogen atom, [H] | 4.873
- C-C: C#CN1CCC([CH2])CC1 + phenyl radical, [c]1ccccc1 | 4.491
- C-H: C#CN1C[CH]C(Cc2ccccc2)CC1 + hydrogen atom, [H] | 4.370
- C-H: C#CN1CC[C](Cc2ccccc2)CC1 + hydrogen atom, [H] | 4.251
- C-H: C#CN1[CH]CC(Cc2ccccc2)CC1 + hydrogen atom, [H] | 4.055
- C-H: C#CN1CCC([CH]c2ccccc2)CC1 + hydrogen atom, [H] | 3.847
- C-C: C#CN1CC[CH]CC1 + benzyl radical, [CH2]c1ccccc1 | 3.379

C#CN1CCC(N)CC1

- C-N: [C]#C + NC1CC[N]CC1 | 5.008
- C-H: [C]#CN1CCC(N)CC1 + hydrogen atom, [H] | 4.902
- C-H: C#CN1C[CH]C(N)CC1 + hydrogen atom, [H] | 4.377
- N-H: C#CN1CCC([NH])CC1 + hydrogen atom, [H] | 4.375
- C-H: C#CN1[CH]CC(N)CC1 + hydrogen atom, [H] | 4.048
- C-H: C#CN1CC[C](N)CC1 + hydrogen atom, [H] | 3.959
- C-N: C#CN1CC[CH]CC1 + amino radical, [NH2] | 3.766